**Bond lengths and angles of CC/C=C/CCCO (computed, isolated molecules, atoms numbered as in the SMILES, hydrogens last)**

bond: length (Å)
C1-C2: 1.527
C2-C3: 1.497
C3=C4: 1.335
C4-C5: 1.499
C5-C6: 1.531
C6-C7: 1.520
C7-O8: 1.419

angle: value (degrees)
C1-C2-C3: 112.1
C2-C3-C4: 124.9
C3-C4-C5: 124.9
C4-C5-C6: 114.1
C5-C6-C7: 113.8
C6-C7-O8: 113.4